Reaction energies, calculated (isolated molecules, 298.15 K, from a machine-learned potential, ±0.6 kcal/mol)

| reaction | ΔH (kcal/mol) |
| --- | --- |
| COCSSCC1CO1 + O → COCSSCC(O)CO | -25.6 |
| COCSSCC1CO1 + [H][H] → COCS + SCC1CO1 | -4.5 |
| COCSSCC=O + [H][H] → COCSSCCO | -17.9 |
| COCSSCC=O + [H][H] → COCS + O=CCS | -3.4 |
| COCSSCCC#N + ClCl → COC(Cl)SSCCC#N + Cl | -31.0 |
| COCSSCCC#N + [H][H] → COCS + N#CCCS | -3.9 |
| CP(C)CSSCC#N + [H][H] → CP(C)CS + N#CCS | -2.7 |
| CP(C)CSSCC#N + C → CC#N + CSSCP(C)C | -0.1 |
| CSCSSCC(F)F + [H][H] → CSCS + FC(F)CS | -4.5 |
| CSCSSCC(F)F + C → CCSSCSC + FCF | 7.8 |
| CSSC + ClCl → CSSCCl + Cl | -27.3 |
| CSSC + [H][H] → 2 CS | -4.7 |
| CSSCB(O)O + [H][H] → CS + OB(O)CS | -4.4 |
| CSSCB(O)O + ClCl → OB(O)CSSCCl + Cl | -26.7 |
| CSSCBr + ClCl → CSSC(Cl)Br + Cl | -24.7 |
| CSSCBr + Cl → CSSCCl + Br | 2.3 |
| CSSCC(=O)O + [H][H] → CS + O=C(O)CS | -4.3 |
| CSSCC(=O)O + C → CCSSC + O=CO | 6.9 |
| CSSCC(C)(C)C + ClCl → CC(C)(C)CSSCCl + Cl | -27.5 |
| CSSCC(C)(C)C + ClCl → CSSCC(C)(C)CCl + Cl | -29.2 |
| CSSCC(F)(F)F + [H][H] → CS + FC(F)(F)CS | -5.1 |
| CSSCC(F)(F)F + C → CC(F)(F)F + CSSC | -0.8 |
| CSSCC(F)F + ClCl → FC(F)CSSCCl + Cl | -26.5 |
| CSSCC(F)F + [H][H] → CS + FC(F)CS | -5.6 |